## Tautomers, calculated (gas phase, 298.15 K, ±1.7 kJ/mol)

{"tautomer_a": "CS(=O)CCC=C(O)O", "tautomer_b": "CS(=O)CCCC(=O)O", "delta_h_a_to_b_kj_per_mol": -80, "delta_g_a_to_b_kj_per_mol": -81}